Computed reaction enthalpies from bond strengths (isolated molecules, 298.15 K, bond dissociation enthalpies in kJ/mol, from a machine-learned potential, ±2 kJ/mol)

O=C(O)c1cncnc1 + Br -> O=C(O)c1cncnc1Br + [H][H]; broken C-H in O=C(O)c1cncnc1 454.8, Br-H in Br 364.7; formed C-Br in O=C(O)c1cncnc1Br 308.5, H-H in [H][H] 435.4; ΔH 819.5 - 743.9 = 75.6 kJ/mol

C#CCC(=O)SC + [H][H] -> C#CC + CSC=O; broken C-C in C#CCC(=O)SC 292.9, H-H in [H][H] 435.4; formed C-H in C#CC 382.9, C-H in CSC=O 369.5; ΔH 728.3 - 752.4 = -24.1 kJ/mol